Computed positions (Å), relaxed molecules. Atoms in no particular order

{"atoms": ["C", "H", "F", "C", "C", "H", "F", "H", "C", "H", "C", "C", "H", "C", "H", "H", "H", "H", "C", "C", "F", "H", "C", "C", "H", "C"],
 "positions": [[-0.535, -1.11, 2.068], [-1.059, -2.397, 3.629], [1.229, 2.49, -4.482], [-0.539, 1.155, -1.73], [0.634, 2.719, -3.304], [0.224, -3.098, 1.737], [-0.589, 3.193, -3.561], [2.611, -1.061, -1.505], [-1.739, -0.358, 4.137], [-0.549, -0.092, 1.698], [-0.538, 0.027, -0.918], [0.6, -0.776, -0.807], [1.176, -2.823, -0.389], [-1.085, -1.375, 3.264], [-1.237, -0.292, 5.104], [-2.778, -0.627, 4.336], [-1.428, 1.762, -1.814], [-1.438, -0.247, -0.387], [1.73, -0.436, -1.563], [0.639, -1.982, 0.033], [1.321, 3.71, -2.716], [-1.722, 0.628, 3.674], [0.6, 1.488, -2.45], [0.116, -2.128, 1.265], [2.618, 0.944, -2.943], [1.737, 0.688, -2.371]]}

SMILES: C/C=C/C=C\c1ccc(C(F)(F)F)cc1

---

{"atoms": ["H", "H", "H", "H", "H", "H", "H", "H", "H", "H", "H", "O", "C", "O", "C", "C", "H", "C", "H", "C", "H", "C", "C", "C", "B", "H", "O", "O", "C"],
 "positions": [[0.963, -1.098, -1.798], [0.578, -2.756, 0.014], [3.471, -0.571, 0.563], [1.418, 1.953, 1.929], [-1.638, 1.896, -4.035], [-1.367, -0.69, 1.189], [1.509, 3.194, 0.684], [0.422, 1.07, -2.996], [-0.819, -3.637, 1.786], [0.353, 3.383, 2.028], [-0.691, -1.702, -1.759], [1.691, -0.719, 2.148], [-0.211, 1.948, 0.569], [0.37, 1.069, -0.277], [-0.533, 0.985, -2.491], [0.039, -1.097, -1.217], [-2.6, 1.367, -2.548], [-0.51, 0.32, -1.154], [-2.123, -2.55, 2.517], [0.833, 2.675, 1.361], [0.881, -0.937, 2.614], [-0.858, -1.645, 1.092], [-1.288, -2.663, 1.841], [-1.649, 1.44, -3.056], [1.617, -1.055, 0.825], [-1.509, 0.338, -0.723], [2.732, -0.915, 0.057], [-1.401, 2.099, 0.671], [0.322, -1.701, 0.169]]}

SMILES: C=C[C@@H](C[C@H](C=C)B(O)O)OC(C)=O